Conformers (calculated, isolated molecules, atoms numbered as in the SMILES, hydrogens last, machine-learned potential, ±0.1 kcal/mol)

CCC(=N)C(=O)OC:

conformer  shape                                                                                  energy above the lowest (kcal/mol)
1          C1-C2-C3-N4 0°; C2-C3-C5-O6 -180°; C3-C5-O7-C8 -180°; hydrogen bond N4-H···O6 2.27 Å   0.00
2          C1-C2-C3-N4 -1°; C2-C3-C5-O6 0°; C3-C5-O7-C8 180°                                      0.47
3          C1-C2-C3-N4 103°; C2-C3-C5-O6 174°; C3-C5-O7-C8 -180°; hydrogen bond N4-H···O6 2.27 Å  0.62
4          C1-C2-C3-N4 105°; C2-C3-C5-O6 -5°; C3-C5-O7-C8 180°                                    0.91

CP(C)/C=C/c1cccc(CC#N)c1:

conformer  shape                                                      energy above the lowest (kcal/mol)
1          C1-P2-C4-C5 -129°; C4-C5-C6-C7 173°; C9-C10-C11-C12 -178°  0.00
2          C1-P2-C4-C5 131°; C4-C5-C6-C7 11°; C9-C10-C11-C12 12°      0.38
3          C1-P2-C4-C5 -120°; C4-C5-C6-C7 -168°; C9-C10-C11-C12 45°   0.81
4          C1-P2-C4-C5 134°; C4-C5-C6-C7 -3°; C9-C10-C11-C12 -72°     0.97
5          C1-P2-C4-C5 -129°; C4-C5-C6-C7 -6°; C9-C10-C11-C12 -78°    1.00